**Tautomeric equilibria (computed, gas phase, 298.15 K, ±0.4 kcal/mol)**

| tautomer A | tautomer B | ΔH (A to B) (kcal/mol) | ΔG (A to B) (kcal/mol) |
| --- | --- | --- | --- |
| NC(=O)c1cnncn1 | N=C(O)c1cnncn1 | 11.9 | 12.4 |